Tautomeric equilibria (calculated, isolated molecules, 298.15 K, machine-learned potential, ±1.7 kJ/mol)

| tautomer A | tautomer B | ΔH (A to B) (kJ/mol) | ΔG (A to B) (kJ/mol) | B at equilibrium (%) |
| --- | --- | --- | --- | --- |
| C=C(O)OC(Br)CO | CC(=O)OC(Br)CO | -109 | -111 | >99 |
| CC(O)=NCC(O)C=O | CC(=O)NCC(=O)CO | -64 | -73 | >99 |
| CC(=O)NCC(O)=CO | CC(=O)NCC(=O)CO | -23 | -28 | >99 |
| C=C(O)NC=C(O)CO | CC(=O)NCC(=O)CO | -140 | -143 | >99 |
| CC(O)=NC=C(O)CO | CC(=O)NCC(=O)CO | -75 | -78 | >99 |
| Fc1nnn[nH]1 | Fc1nn[nH]n1 | -17 | -17 | >99 |
| OCC=CC(O)=CBr | O=C(C=CCO)CBr | -30 | -31 | >99 |